# Calculated geometry and vibrations of COC(=O)c1nc(/C(=N/O)C(C)C)cnc1OC(F)(F)F, C11H12F3N3O4 (gas phase, Å, at the energy minimum)

Harmonic vibrations (cm^-1): 20, 28, 32, 46, 58, 74, 82, 90, 119, 143, 152, 171, 205, 215, 232, 240, 254, 278, 294, 309, 332, 357, 384, 412, 422, 434, 454, 466, 512, 539, 560, 624, 634, 651, 671, 701, 722, 764, 779, 824, 837, 875, 922, 941, 956, 958, 977, 984, 1028, 1047, 1144, 1145, 1174, 1185, 1207, 1212, 1223, 1234, 1258, 1278, 1293, 1332, 1341, 1353, 1369, 1400, 1413, 1424, 1425, 1480, 1492, 1494, 1497, 1506, 1506, 1511, 1525, 1602, 1613, 1675, 1800, 3040, 3041, 3070, 3088, 3111, 3117, 3134, 3138, 3154, 3189, 3218, 3838
Zero-point energy: 628.4 kJ/mol
Entropy at 298.15 K (vibrations below 60 cm^-1 counted as 60): 628.3 J/(mol K)
Rotational constants (GHz): 0.457, 0.188, 0.145

33
COC(=O)c1nc(/C(=N/O)C(C)C)cnc1OC(F)(F)F
C -4.24 0.41 -1.85
O -2.80 0.49 -1.85
C -2.25 0.47 -0.64
O -2.86 0.37 0.39
C -0.76 0.58 -0.70
N -0.09 -0.23 0.10
C 1.24 -0.17 0.11
C 1.98 -1.11 0.98
N 3.13 -1.43 0.51
O 3.81 -2.33 1.34
C 1.39 -1.61 2.27
C 0.66 -0.52 3.06
C 0.48 -2.82 2.01
C 1.91 0.76 -0.70
N 1.25 1.60 -1.50
C -0.06 1.50 -1.50
O -0.81 2.35 -2.27
C -0.20 3.31 -3.03
F -1.16 3.96 -3.64
F 0.49 4.17 -2.29
F 0.61 2.79 -3.94
H -4.56 -0.52 -1.40
H -4.53 0.45 -2.90
H -4.65 1.25 -1.30
H 4.62 -2.47 0.85
H 2.24 -1.95 2.87
H 1.29 0.36 3.20
H -0.26 -0.22 2.56
H 0.40 -0.91 4.05
H 0.13 -3.22 2.96
H 1.02 -3.61 1.49
H -0.38 -2.52 1.42
H 2.98 0.83 -0.68